# Interaction energies of C[C@@H](Br)CC=O and C1CO1, Br···C (computed, isolated molecules, molecules kept rigid in the shapes that they have in contact, zero with the same shapes far apart, machine-learned potential, ±0.1 kcal/mol)

{"distance_angstrom": 3.39, "energy_kcal_per_mol": -2.5}
{"distance_angstrom": 3.59, "energy_kcal_per_mol": -4.1}
{"distance_angstrom": 3.79, "energy_kcal_per_mol": -4.4}
{"distance_angstrom": 3.99, "energy_kcal_per_mol": -4.2}
{"distance_angstrom": 4.19, "energy_kcal_per_mol": -3.8}
{"distance_angstrom": 4.49, "energy_kcal_per_mol": -3.0}
{"distance_angstrom": 4.79, "energy_kcal_per_mol": -2.3}
{"distance_angstrom": 5.29, "energy_kcal_per_mol": -1.5}
{"distance_angstrom": 5.79, "energy_kcal_per_mol": -1.0}
{"distance_angstrom": 6.79, "energy_kcal_per_mol": -0.5}
{"distance_angstrom": 7.79, "energy_kcal_per_mol": -0.3}
{"distance_angstrom": 9.79, "energy_kcal_per_mol": -0.1}